## Computed proton affinities (isolated molecules, 298.15 K, from a machine-learned potential, ±0.02 eV)

### C#Cc1c[nH]c(S)n1

ion formed             atom  proton affinity (eV)
C#Cc1c[nH]c([SH2+])n1  S     7.762

### C#Cc1nc(C)c[nH]1

ion formed            atom  proton affinity (eV)
C#Cc1[nH]cc(C)[nH+]1  N     9.932

### C#Cc1nc(F)c[nH]1

ion formed            atom  proton affinity (eV)
C#Cc1[nH]cc(F)[nH+]1  N     9.338